Tautomers, calculated (gas phase, 298.15 K, from a machine-learned potential, ±1.9 kJ/mol)

tautomer A: tautomer B | ΔH (A to B) (kJ/mol) | ΔG (A to B) (kJ/mol) | B at equilibrium (%)
- CCN=C(O)C(C)N: CCNC(=O)C(C)N | -57 | -59 | >99
- C=C(N)C(O)NCC: CCNC(=O)C(C)N | -109 | -110 | >99
- CCNC(O)=C(C)N: CCNC(=O)C(C)N | -109 | -107 | >99
- CCNC(O)C(C)=N: CCNC(=O)C(C)N | -86 | -85 | >99
- CCNC(O)=C(N)C#N: CCNC(=O)C(N)C#N | -45 | -46 | >99
- CCNC(O)C(=N)C#N: CCNC(=O)C(N)C#N | -95 | -96 | >99
- CCN=C(O)C(N)C#N: CCNC(=O)C(N)C#N | -60 | -61 | >99
- CCN=C(O)C(N)C(=O)O: CCNC(=O)C(N)C(=O)O | -54 | -55 | >99
- CCNC(=O)C(N)=C(O)O: CCNC(=O)C(N)C(=O)O | -48 | -48 | >99
- CCNC(=O)C(=N)C(O)O: CCNC(=O)C(N)C(=O)O | -96 | -94 | >99
- CCNC(O)C(=N)C(=O)O: CCNC(=O)C(N)C(=O)O | -114 | -112 | >99
- CCNC(O)=C(N)C(=O)OC: CCNC(=O)C(N)C(=O)OC | -35 | -37 | >99
- CCNC(O)C(=N)C(=O)OC: CCNC(=O)C(N)C(=O)OC | -99 | -100 | >99
- CCNC(=O)C(N)=C(O)OC: CCNC(=O)C(N)C(=O)OC | -37 | -40 | >99
- CCNC(O)=C(N)C(C)=O: CCNC(=O)C(N)C(C)=O | -24 | -26 | >99
- CCNC(O)C(=N)C(C)=O: CCNC(=O)C(N)C(C)=O | -104 | -105 | >99
- CCNC(=O)C(N)=C(C)O: CCNC(=O)C(N)C(C)=O | -3 | -5 | 88
- CCN=C(O)C(=N)C(C)O: CCNC(=O)C(N)C(C)=O | -80 | -85 | >99
- CCNC(O)=C(N)C(N)=O: CCNC(=O)C(N)C(N)=O | -56 | -56 | >99
- CCN=C(O)C(N)=C(N)O: CCNC(=O)C(N)C(N)=O | -103 | -105 | >99
- CCNC(=O)C(N)C(=N)O: CCNC(=O)C(N)C(N)=O | -50 | -51 | >99
- CCN=C(O)C(N)C(=N)O: CCNC(=O)C(N)C(N)=O | -132 | -134 | >99